## Calculated acidities of NC(CCl)CC(=O)O (gas phase, 298.15 K, ±1.9 kJ/mol)

ion formed,atom,deprotonation enthalpy (kJ/mol)
NC(CCl)CC(=O)[O-],O,1409
NC([CH-]C(=O)O)CCl,C,1499